**Calculated bonds broken and formed (gas phase, 298.15 K, bond dissociation enthalpies in kcal/mol, machine-learned potential, ±0.5 kcal/mol)**

C=Cc1cscc1Br + [H][H] → Br + C=Cc1ccsc1; broken Br-C in C=Cc1cscc1Br 82.4, H-H in [H][H] 104.1; formed Br-H in Br 87.2, C-H in C=Cc1ccsc1 115.1; ΔH 186.5 - 202.3 = -15.8 kcal/mol